Computed bond strengths (isolated molecules, 298.15 K, ±2 kJ/mol)

**C=COC(C=C)C=CS(C)(=O)=O**

bond: radicals formed; bond dissociation enthalpy (kJ/mol)
C-O: [CH]=C + C=CC([O])C=CS(C)(=O)=O; 427.2
C-O: C=C[O] + C=C[CH]C=CS(C)(=O)=O; 168.5
C-C: C=CO[CH]C=CS(C)(=O)=O + [CH]=C; 341.4
C-C: C=C[CH]OC=C + [CH]=CS(C)(=O)=O; 353.9
C-S: [CH]=CC(C=C)OC=C + C[S](=O)=O; 341.3
C-S: C=COC(C=C)C=C[S](=O)=O + [CH3]; 302.1
C-H: [CH]=COC(C=C)C=CS(C)(=O)=O + [H]; 472.4
C-H: C=[C]OC(C=C)C=CS(C)(=O)=O + [H]; 461.2
C-H: C=CO[C](C=C)C=CS(C)(=O)=O + [H]; 305.5
C-H: C=[C]C(C=CS(C)(=O)=O)OC=C + [H]; 458.6
C-H: [CH]=CC(C=CS(C)(=O)=O)OC=C + [H]; 468.2
C-H: C=COC([C]=CS(C)(=O)=O)C=C + [H]; 457.0
C-H: C=COC(C=C)C=[C]S(C)(=O)=O + [H]; 466.5
C-H: [CH2]S(=O)(=O)C=CC(C=C)OC=C + [H]; 436.4

**C=COC(C=CB(O)O)C1CCC1**

C-O: [CH]=C + [O]C(C=CB(O)O)C1CCC1; 425.3
C-O: C=C[O] + OB(O)C=C[CH]C1CCC1; 207.6
C-C: C=CO[CH]C1CCC1 + [CH]=CB(O)O; 397.8
C-B: [CH]=CC(OC=C)C1CCC1 + O[B]O; 486.5
B-O: C=COC(C=C[B]O)C1CCC1 + [OH]; 618.4
C-C: C=CO[CH]C=CB(O)O + [CH]1CCC1; 302.3
C-H: [CH]=COC(C=CB(O)O)C1CCC1 + [H]; 471.7
C-H: C=[C]OC(C=CB(O)O)C1CCC1 + [H]; 458.4
C-H: C=CO[C](C=CB(O)O)C1CCC1 + [H]; 338.8
C-H: C=COC([C]=CB(O)O)C1CCC1 + [H]; 445.0
C-H: C=COC(C=[C]B(O)O)C1CCC1 + [H]; 432.0
O-H: C=COC(C=CB([O])O)C1CCC1 + [H]; 483.1
C-H: C=COC(C=CB(O)O)[C]1CCC1 + [H]; 413.5
C-H: C=COC(C=CB(O)O)C1[CH]CC1 + [H]; 421.5
C-H: C=COC(C=CB(O)O)C1C[CH]C1 + [H]; 416.0

**C=COC(C=CB(O)O)CCO**

C-O: [CH]=C + [O]C(C=CB(O)O)CCO; 427.1
C-O: C=C[O] + OCC[CH]C=CB(O)O; 212.2
C-C: C=CO[CH]CCO + [CH]=CB(O)O; 403.3
C-B: [CH]=CC(CCO)OC=C + O[B]O; 486.7
B-O: C=COC(C=C[B]O)CCO + [OH]; 627.7
C-C: C=CO[CH]C=CB(O)O + [CH2]CO; 303.1
C-C: [CH2]C(C=CB(O)O)OC=C + [CH2]O; 372.0
C-O: [CH2]CC(C=CB(O)O)OC=C + [OH]; 399.4
C-H: [CH]=COC(C=CB(O)O)CCO + [H]; 473.4
C-H: C=[C]OC(C=CB(O)O)CCO + [H]; 461.6
C-H: C=CO[C](C=CB(O)O)CCO + [H]; 341.2
C-H: C=COC([C]=CB(O)O)CCO + [H]; 447.3
C-H: C=COC(C=[C]B(O)O)CCO + [H]; 437.0
O-H: C=COC(C=CB([O])O)CCO + [H]; 488.1
C-H: C=COC([CH]CO)C=CB(O)O + [H]; 426.4
C-H: C=COC(C=CB(O)O)C[CH]O + [H]; 408.0
O-H: C=COC(C=CB(O)O)CC[O] + [H]; 446.1

**C=COC(C=CB(O)O)CN**

C-O: [CH]=C + NCC([O])C=CB(O)O; 424.9
C-O: C=C[O] + NC[CH]C=CB(O)O; 224.6
C-C: C=CO[CH]CN + [CH]=CB(O)O; 416.8
C-B: [CH]=CC(CN)OC=C + O[B]O; 500.8
B-O: C=COC(C=C[B]O)CN + [OH]; 625.4
C-C: C=CO[CH]C=CB(O)O + [CH2]N; 283.6
C-N: [CH2]C(C=CB(O)O)OC=C + [NH2]; 379.5
C-H: [CH]=COC(C=CB(O)O)CN + [H]; 478.1
C-H: C=[C]OC(C=CB(O)O)CN + [H]; 454.6
C-H: C=CO[C](C=CB(O)O)CN + [H]; 353.8
C-H: C=COC([C]=CB(O)O)CN + [H]; 448.5
C-H: C=COC(C=[C]B(O)O)CN + [H]; 439.8
O-H: C=COC(C=CB([O])O)CN + [H]; 486.8
C-H: C=COC([CH]N)C=CB(O)O + [H]; 401.8
N-H: C=COC(C=CB(O)O)C[NH] + [H]; 425.9